Calculated reaction enthalpies from bond strengths (gas phase, 298.15 K, bond dissociation enthalpies in kcal/mol, machine-learned potential, ±0.6 kcal/mol)

CNC(=O)c1cccc(C(N)=O)c1 + OO → CNC(=O)O + NC(=O)c1cccc(O)c1; broken C-C in CNC(=O)c1cccc(C(N)=O)c1 101.8, O-O in OO 50.1; formed C-O in CNC(=O)O 109.2, C-O in NC(=O)c1cccc(O)c1 112.2; ΔH 151.9 - 221.4 = -69.5 kcal/mol